Reaction energies, calculated (gas phase, 298.15 K, ±4 kJ/mol)

| reaction | type | reaction enthalpy (kJ/mol) |
| --- | --- | --- |
| O=C(CCl)Nc1ccc2cccc(O)c2c1 + Cl ⇌ CC(=O)Nc1ccc2cccc(O)c2c1 + ClCl | reverse of the chlorination of a saturated carbon | 113 |
| CC(=O)O + Nc1ccc2cccc(O)c2c1 ⇌ CC(=O)Nc1ccc2cccc(O)c2c1 + O | reverse of the hydrolysis of the C(=O)-N bond | -5 |